**Calculated bond strengths (isolated molecules, 298.15 K, some bonds left out, ±0.5 kcal/mol)**

N#CCCC(=O)Br

bond: radicals formed; bond dissociation enthalpy (kcal/mol)
C-C: [C]#N + [CH2]CC(=O)Br; 119.2
C-H: N#CC[CH]C(=O)Br + hydrogen atom ([H]); 95.1
C-H: N#C[CH]CC(=O)Br + hydrogen atom ([H]); 93.9
C-C: [CH2]C#N + [CH2]C(=O)Br; 77.3
C-Br: N#CCC[C]=O + bromine atom ([Br]); 69.1

NC(=O)CC(=O)C(N)=O

N-H: [NH]C(=O)C(=O)CC(N)=O + hydrogen atom ([H]); 118.4
N-H: [NH]C(=O)CC(=O)C(N)=O + hydrogen atom ([H]); 114.1
C-N: amino radical ([NH2]) + NC(=O)C(=O)C[C]=O; 101.2
C-N: NC(=O)CC(=O)[C]=O + amino radical ([NH2]); 101.0
C-H: NC(=O)[CH]C(=O)C(N)=O + hydrogen atom ([H]); 91.2
C-C: [CH2]C(N)=O + NC(=O)[C]=O; 86.2
C-C: NC(=O)C[C]=O + N[C]=O; 80.9
C-C: N[C]=O + [CH2]C(=O)C(N)=O; 80.4

NC(=O)CC(=O)S

N-H: [NH]C(=O)CC(=O)S + hydrogen atom ([H]); 114.8
C-N: amino radical ([NH2]) + O=[C]CC(=O)S; 101.9
C-H: NC(=O)[CH]C(=O)S + hydrogen atom ([H]); 91.9
S-H: NC(=O)CC(=O)[S] + hydrogen atom ([H]); 88.9
C-C: N[C]=O + [CH2]C(=O)S; 82.5
C-C: [CH2]C(N)=O + O=[C]S; 78.0
C-S: NC(=O)C[C]=O + sulfanyl radical ([SH]); 75.1

NC(=O)COC(F)(F)F

C-F: NC(=O)CO[C](F)F + fluorine atom ([F]); 128.1
N-H: [NH]C(=O)COC(F)(F)F + hydrogen atom ([H]); 115.8
C-O: NC(=O)C[O] + F[C](F)F; 102.8
C-N: amino radical ([NH2]) + O=[C]COC(F)(F)F; 102.4
C-H: NC(=O)[CH]OC(F)(F)F + hydrogen atom ([H]); 94.3
C-O: [CH2]C(N)=O + [O]C(F)(F)F; 94.2
C-C: N[C]=O + [CH2]OC(F)(F)F; 86.9